## Calculated conformers (gas phase, atoms numbered as in the SMILES, hydrogens last, ±0.4 kJ/mol)

### CC(=O)O[C@H](Br)Cc1ccc(C#N)cc1

conformer: shape | relative energy (kJ/mol)
- 1: C1-C2-O4-C5 177°; C2-O4-C5-Br6 -86°; O4-C5-C7-C8 -65°; C5-C7-C8-C9 -83° | 0.00
- 2: C1-C2-O4-C5 174°; C2-O4-C5-Br6 -84°; O4-C5-C7-C8 -175°; C5-C7-C8-C9 -106° | 2.26
- 3: C1-C2-O4-C5 177°; C2-O4-C5-Br6 -150°; O4-C5-C7-C8 -172°; C5-C7-C8-C9 -103° | 5.72
- 4: C1-C2-O4-C5 177°; C2-O4-C5-Br6 -153°; O4-C5-C7-C8 52°; C5-C7-C8-C9 -87° | 8.62
- 5: C1-C2-O4-C5 178°; C2-O4-C5-Br6 -144°; O4-C5-C7-C8 54°; C5-C7-C8-C9 -86° | 8.87

### FC(F)c1nsc(/C=C/c2nc[nH]n2)n1

- 1: F1-C2-C4-N5 -121°; S6-C7-C8-C9 0°; C8-C9-C10-N11 0° | 0.00
- 2: F1-C2-C4-N5 59°; S6-C7-C8-C9 -180°; C8-C9-C10-N11 0° | 1.12
- 3: F1-C2-C4-N5 -121°; S6-C7-C8-C9 180°; C8-C9-C10-N11 179° | 2.80
- 4: F1-C2-C4-N5 59°; S6-C7-C8-C9 0°; C8-C9-C10-N11 0° | 3.41
- 5: F1-C2-C4-N5 -60°; S6-C7-C8-C9 -180°; C8-C9-C10-N11 -180° | 6.26

### FC(F)c1nsc(/C=C\c2nc[nH]n2)n1

- 1: F1-C2-C4-N5 119°; S6-C7-C8-C9 1°; C8-C9-C10-N11 -1° | 0.00
- 2: F1-C2-C4-N5 -123°; S6-C7-C8-C9 69°; C8-C9-C10-N11 8° | 18.37
- 3: F1-C2-C4-N5 119°; S6-C7-C8-C9 70°; C8-C9-C10-N11 -171° | 20.79
- 4: F1-C2-C4-N5 -117°; S6-C7-C8-C9 130°; C8-C9-C10-N11 153° | 22.39
- 5: F1-C2-C4-N5 -68°; S6-C7-C8-C9 -65°; C8-C9-C10-N11 164° | 23.52

### C[S@](=O)CCCCO

- 1: C1-S2-C4-C5 -179°; S2-C4-C5-C6 -61°; C4-C5-C6-C7 -60°; C5-C6-C7-O8 64°; C6-C7-O8-H20 36°; hydrogen bond O8-H···O3 1.89 Å | 0.00
- 2: C1-S2-C4-C5 66°; S2-C4-C5-C6 116°; C4-C5-C6-C7 -77°; C5-C6-C7-O8 63°; C6-C7-O8-H20 -87°; hydrogen bond O8-H···O3 1.87 Å | 4.26
- 3: C1-S2-C4-C5 60°; S2-C4-C5-C6 68°; C4-C5-C6-C7 -120°; C5-C6-C7-O8 54°; C6-C7-O8-H20 44°; hydrogen bond O8-H···O3 1.85 Å | 4.87
- 4: C1-S2-C4-C5 177°; S2-C4-C5-C6 -73°; C4-C5-C6-C7 119°; C5-C6-C7-O8 -55°; C6-C7-O8-H20 -46°; hydrogen bond O8-H···O3 1.94 Å | 8.32
- 5: C1-S2-C4-C5 -174°; S2-C4-C5-C6 -63°; C4-C5-C6-C7 -54°; C5-C6-C7-O8 -51°; C6-C7-O8-H20 -177° | 13.34

### O=C1C[C@H](F)CCN1CO

- 1: C7-N8-C9-O10 -87°; N8-C9-O10-H20 -70°; hydrogen bond O10-H···O1 2.30 Å | 0.00
- 2: C7-N8-C9-O10 111°; N8-C9-O10-H20 68°; hydrogen bond O10-H···O1 2.23 Å | 1.41
- 3: C7-N8-C9-O10 -105°; N8-C9-O10-H20 -69°; hydrogen bond O10-H···O1 2.26 Å | 4.23
- 4: C7-N8-C9-O10 92°; N8-C9-O10-H20 70° | 11.65
- 5: C7-N8-C9-O10 -85°; N8-C9-O10-H20 -71° | 14.82

### CS(=O)(=O)[C@H]1C[C@H](C(=O)O)C(=O)O1

- 1: C1-S2-C5-C6 -173°; C6-C7-C8-O9 23°; C7-C8-O10-H21 12°; hydrogen bond O10-H···O12 1.90 Å | 0.00
- 2: C1-S2-C5-C6 -172°; C6-C7-C8-O9 -26°; C7-C8-O10-H21 177° | 0.88
- 3: C1-S2-C5-C6 -170°; C6-C7-C8-O9 126°; C7-C8-O10-H21 -178° | 6.37
- 4: C1-S2-C5-C6 -172°; C6-C7-C8-O9 -26°; C7-C8-O10-H21 177° | 8.84